Computed bonds broken and formed (isolated molecules, 298.15 K, bond dissociation enthalpies in kcal/mol, ±0.6 kcal/mol):

COC(=O)CC(=O)OCOC(C)=O + ClCl → Cl + CC(=O)OCOC(=O)CC(=O)OCCl; broken H-C in COC(=O)CC(=O)OCOC(C)=O 99.6, Cl-Cl in ClCl 57.8; formed H-Cl in Cl 103.0, C-Cl in CC(=O)OCOC(=O)CC(=O)OCCl 82.2; ΔH 157.4 - 185.2 = -27.8 kcal/mol